Heats of reaction (computed, isolated molecules, 298.15 K, from a machine-learned potential, ±0.9 kcal/mol)

reaction,type,ΔH (kcal/mol)
C=CC=C(C(=O)CO)c1ccc(F)cc1 + C=C -> O=C(CO)C1(c2ccc(F)cc2)C=CCCC1,Diels-Alder reaction with ethylene,-36.4
C=CC=C(C(=O)CO)c1ccc(F)cc1 + O -> C=CC=C(c1ccc(F)cc1)C(O)(O)CO,hydration of the carbonyl group,-4.0
C=CC=C(C(=O)COC)[Si](C)(C)C + C -> C=C + CC=C(C(=O)COC)[Si](C)(C)C,exchange of groups with methane,8.8
C=CC=C(C(=O)COC)[Si](C)(C)C + O -> C=CC(O)C(C(=O)COC)[Si](C)(C)C,addition of water to the C=C bond,-9.1
C=CC=C(C(=O)Cc1ccccc1)C1CO1 + C#N -> C=CC=C(C1CO1)C(O)(C#N)Cc1ccccc1,addition of hydrogen cyanide to the carbonyl group,-8.2
C=CC=C(C(=O)Cc1ccccc1)C1CO1 + BrBr -> C=CC(Br)C(Br)(C(=O)Cc1ccccc1)C1CO1,addition of bromine to the C=C bond,-19.7
C=CC=C(C(=O)Cl)P(C)C + O -> C=CCC(O)(C(=O)Cl)P(C)C,addition of water to the C=C bond,-4.8
C=CC=C(C(=O)Cl)P(C)C + ClCl -> C=CC=C(C(=O)Cl)P(C)CCl + Cl,chlorination of a saturated carbon,-25.8
C=CC=C(C(=O)Cl)c1cccs1 + [H][H] -> CCC=C(C(=O)Cl)c1cccs1,hydrogenation of the C=C bond,-26.6
C=CC=C(C(=O)Cl)c1cccs1 + ClCl -> C=CC=C(C(=O)Cl)c1ccc(Cl)s1 + Cl,chlorination of the aromatic ring,-25.1
C=CC=C(C(=O)F)c1ccc(C(F)(F)F)cc1 + Cl -> C=CC(Cl)C(C(=O)F)c1ccc(C(F)(F)F)cc1,addition of hydrogen chloride to the C=C bond,-5.6
C=CC=C(C(=O)F)c1ccc(C(F)(F)F)cc1 + [H][H] -> C=CCC(C(=O)F)c1ccc(C(F)(F)F)cc1,hydrogenation of the C=C bond,-21.6
C=CC=C(C(=O)N(C)C)c1ccc(F)cc1 + O[N+](=O)[O-] -> C=CC=C(C(=O)N(C)C)c1ccc(F)cc1[N+](=O)[O-] + O,nitration of the aromatic ring with nitric acid,-26.0
C=CC=C(C(=O)N(C)C)c1ccc(F)cc1 + C -> C=CC=Cc1ccc(F)cc1 + CC(=O)N(C)C,exchange of groups with methane,3.4
C=CC=C(C(=O)OC(C)=O)c1ccc(F)cc1 + Cl -> C=CC(Cl)C(C(=O)OC(C)=O)c1ccc(F)cc1,addition of hydrogen chloride to the C=C bond,-7.2
C=CC=C(C(=O)OC(C)=O)c1ccc(F)cc1 + O -> C=CCC(O)(C(=O)OC(C)=O)c1ccc(F)cc1,addition of water to the C=C bond,-5.5